# Reaction energies (calculated, gas phase, 298.15 K, machine-learned potential, ±0.7 kcal/mol)

reaction: type | reaction enthalpy (kcal/mol) | Gibbs energy of reaction (kcal/mol)
- O=C(NC1CCCCO1)C1CCCCN1 + ClCl → O=C(NC1(Cl)CCCCO1)C1CCCCN1 + Cl: chlorination of a saturated carbon | -33.5 | -32.0
- O=C(NC1CCCCO1)C1CCCCN1 + C → CC1CCCCN1 + O=CNC1CCCCO1: exchange of groups with methane | 9.4 | 6.8
- CSCNC[N+](=O)[O-] + ClCl → CSC(Cl)NC[N+](=O)[O-] + Cl: chlorination of a saturated carbon | -28.4 | -27.6
- CSCNC[N+](=O)[O-] + ClCl → CSCNC(Cl)[N+](=O)[O-] + Cl: chlorination of a saturated carbon | -25.8 | -25.2